## Bond strengths, calculated (isolated molecules, 298.15 K, machine-learned potential, ±0.4 kcal/mol)

### C#CCOCC(C)C

bond: radicals formed | bond dissociation enthalpy (kcal/mol)
C-O: C#C[CH2] + CC(C)C[O] | 72.0
C-H: C#C[CH]OCC(C)C + [H] (hydrogen atom) | 83.9
C-C: C#CCO[CH2] + C[CH]C (isopropyl radical) | 86.3
C-O: C#CC[O] + [CH2]C(C)C | 87.7
C-C: C#CCOC[CH]C + [CH3] (methyl radical) | 89.7
C-H: C#CCO[CH]C(C)C + [H] (hydrogen atom) | 96.1
C-H: C#CCOC[C](C)C + [H] (hydrogen atom) | 97.7
C-H: C#CCOCC([CH2])C + [H] (hydrogen atom) | 101.8
C-C: [C]#C + [CH2]OCC(C)C | 119.3
C-H: [C]#CCOCC(C)C + [H] (hydrogen atom) | 133.0

### C#CCOCC(F)(F)F

C-O: C#C[CH2] + [O]CC(F)(F)F | 72.8
C-H: C#C[CH]OCC(F)(F)F + [H] (hydrogen atom) | 85.1
C-O: C#CC[O] + [CH2]C(F)(F)F | 86.2
C-C: C#CCO[CH2] + F[C](F)F | 95.1
C-H: C#CCO[CH]C(F)(F)F + [H] (hydrogen atom) | 97.0
C-C: [C]#C + [CH2]OCC(F)(F)F | 120.4
C-F: C#CCOC[C](F)F + [F] (fluorine atom) | 127.0
C-H: [C]#CCOCC(F)(F)F + [H] (hydrogen atom) | 133.3

### C#CCOCC(N)=O

C-O: C#C[CH2] + NC(=O)C[O] | 71.7
C-O: C#CC[O] + [CH2]C(N)=O | 84.0
C-H: C#C[CH]OCC(N)=O + [H] (hydrogen atom) | 85.0
C-C: C#CCO[CH2] + N[C]=O | 85.3
C-H: C#CCO[CH]C(N)=O + [H] (hydrogen atom) | 90.2
C-N: C#CCOC[C]=O + [NH2] (amino radical) | 100.5
N-H: C#CCOCC([NH])=O + [H] (hydrogen atom) | 114.8
C-C: [C]#C + [CH2]OCC(N)=O | 119.8
C-H: [C]#CCOCC(N)=O + [H] (hydrogen atom) | 133.5

### C#CCOCC=C

C-O: C#CC[O] + [CH2]C=C (allyl radical) | 71.9
C-O: C#C[CH2] + C=CC[O] | 72.7
C-H: C#CCO[CH]C=C + [H] (hydrogen atom) | 81.7
C-H: C#C[CH]OCC=C + [H] (hydrogen atom) | 85.6
C-C: C#CCO[CH2] + [CH]=C (vinyl radical) | 97.8
C-H: C#CCOC[C]=C + [H] (hydrogen atom) | 109.2
C-H: [CH]=CCOCC#C + [H] (hydrogen atom) | 111.4
C-C: [C]#C + [CH2]OCC=C | 119.8
C-H: [C]#CCOCC=C + [H] (hydrogen atom) | 132.8

### C#CCOCCC

C-O: C#C[CH2] + CCC[O] | 72.1
C-H: C#C[CH]OCCC + [H] (hydrogen atom) | 83.9
C-C: C#CCO[CH2] + [CH2]C (ethyl radical) | 87.1
C-O: C#CC[O] + [CH2]CC | 87.3
C-C: C#CCOC[CH2] + [CH3] (methyl radical) | 90.5
C-H: C#CCO[CH]CC + [H] (hydrogen atom) | 96.0
C-H: C#CCOC[CH]C + [H] (hydrogen atom) | 99.9
C-H: C#CCOCC[CH2] + [H] (hydrogen atom) | 101.6
C-C: [C]#C + [CH2]OCCC | 119.3
C-H: [C]#CCOCCC + [H] (hydrogen atom) | 132.9

### C#CCOCCO

C-O: C#C[CH2] + [O]CCO | 72.7
C-H: C#C[CH]OCCO + [H] (hydrogen atom) | 84.5
C-C: C#CCO[CH2] + [CH2]O | 85.9
C-O: C#CC[O] + [CH2]CO | 88.6
C-H: C#CCOC[CH]O + [H] (hydrogen atom) | 95.6
C-O: C#CCOC[CH2] + [OH] (hydroxyl radical) | 96.2
C-H: C#CCO[CH]CO + [H] (hydrogen atom) | 96.8
O-H: C#CCOCC[O] + [H] (hydrogen atom) | 107.1
C-C: [C]#C + [CH2]OCCO | 119.7
C-H: [C]#CCOCCO + [H] (hydrogen atom) | 133.2